**Computed heats of reaction (isolated molecules, 298.15 K, machine-learned potential, ±3 kJ/mol)**

| reaction | type | heat of reaction (kJ/mol) | ΔG (kJ/mol) |
| --- | --- | --- | --- |
| Cc1c[nH]c2c1CCC2 + chlorine (ClCl) → ClCc1c[nH]c2c1CCC2 + hydrogen chloride (Cl) | chlorination of a saturated carbon | -120.1 | -117.6 |
| Cc1c[nH]c2c1CCC2 + chlorine (ClCl) → Cc1c[nH]c2c1C(Cl)CC2 + hydrogen chloride (Cl) | chlorination of a saturated carbon | -137.3 | -135.2 |
| Cc1c[nH]cc1OCO + chlorine (ClCl) → Cc1c[nH]c(Cl)c1OCO + hydrogen chloride (Cl) | chlorination of the aromatic ring | -107.6 | -106.1 |
| Cc1c[nH]cc1OCO + chlorine (ClCl) → OCOc1c[nH]cc1CCl + hydrogen chloride (Cl) | chlorination of a saturated carbon | -117.8 | -114.6 |
| Cc1c[nH]nn1 + chlorine (ClCl) → ClCc1c[nH]nn1 + hydrogen chloride (Cl) | chlorination of a saturated carbon | -107.9 | -104.9 |
| Cc1c[nH]nn1 + nitric acid (O[N+](=O)[O-]) → Cc1nn[nH]c1[N+](=O)[O-] + water (O) | nitration of the aromatic ring with nitric acid | -102.9 | -96.8 |
| Cc1cc(B(O)O)c([N+](=O)[O-])n1C(C)C + chlorine (ClCl) → Cc1cc(B(O)O)c([N+](=O)[O-])n1C(C)CCl + hydrogen chloride (Cl) | chlorination of a saturated carbon | -117.7 | -116.0 |
| Cc1cc(B(O)O)c([N+](=O)[O-])n1C(C)C + nitric acid (O[N+](=O)[O-]) → Cc1c([N+](=O)[O-])c(B(O)O)c([N+](=O)[O-])n1C(C)C + water (O) | nitration of the aromatic ring with nitric acid | -106.7 | -102.3 |
| Cc1cc(B(O)O)cc(C(=O)O)c1 + nitric acid (O[N+](=O)[O-]) → Cc1cc(B(O)O)c([N+](=O)[O-])c(C(=O)O)c1 + water (O) | nitration of the aromatic ring with nitric acid | -108.7 | -99.8 |
| Cc1cc(B(O)O)cc(C(=O)O)c1 + nitric acid (O[N+](=O)[O-]) → Cc1cc(C(=O)O)cc(B(O)O)c1[N+](=O)[O-] + water (O) | nitration of the aromatic ring with nitric acid | -117.5 | -107.3 |
| Cc1cc(B(O)O)co1 + chlorine (ClCl) → OB(O)c1coc(CCl)c1 + hydrogen chloride (Cl) | chlorination of a saturated carbon | -108.4 | -106.1 |
| Cc1cc(B(O)O)co1 + nitric acid (O[N+](=O)[O-]) → Cc1occ(B(O)O)c1[N+](=O)[O-] + water (O) | nitration of the aromatic ring with nitric acid | -108.7 | -103.3 |